## Conformers of CS(=O)(=O)c1ccnc(/C=N/O)n1, computed (isolated molecules, atoms numbered as in the SMILES, hydrogens last, ±0.4 kJ/mol)

conformer	shape	relative energy (kJ/mol)
1	C1-S2-C5-C6 -144°; N8-C9-C10-N11 175°; C10-N11-O12-H20 -180°	0.00
2	C1-S2-C5-C6 -137°; N8-C9-C10-N11 0°; C10-N11-O12-H20 180°	2.56